## Heats of reaction, computed (gas phase, 298.15 K, from a machine-learned potential, ±0.6 kcal/mol)

| reaction | reaction enthalpy (kcal/mol) |
| --- | --- |
| C#CC1CCCCO1 + C ⇌ C#C + CC1CCCCO1 | 2.9 |
| C#CC1CCCCO1 + ClCl ⇌ C#CC1CCCC(Cl)O1 + Cl | -33.6 |
| C#CC1CCCCO1 + [H][H] ⇌ C=CC1CCCCO1 | -42.6 |
| C#CC1CCCCO1 + ClCl ⇌ C#CC1(Cl)CCCCO1 + Cl | -31.2 |
| CNCCN + C ⇌ CCN + CNC | 5.2 |
| CNCCN + ClCl ⇌ CNCC(N)Cl + Cl | -36.3 |
| CNCCN + C ⇌ CCNC + CN | 5.2 |
| CNCCN + ClCl ⇌ CNC(Cl)CN + Cl | -38.7 |
| COC(F)CP(C)C + ClCl ⇌ COC(F)C(Cl)P(C)C + Cl | -26.3 |
| COC(F)CP(C)C + C ⇌ COC(C)F + CP(C)C | 1.5 |
| COC(F)CP(C)C + C ⇌ CCP(C)C + COCF | 9.5 |
| COC(F)CP(C)C + ClCl ⇌ COC(F)CP(C)CCl + Cl | -27.4 |
| COC(=O)C(C)C(=O)O + C ⇌ CC + COC(=O)CC(=O)O | 3.4 |
| COC(=O)C(C)C(=O)O + ClCl ⇌ CC(C(=O)O)C(=O)OCCl + Cl | -28.0 |
| COC(=O)C(C)C(=O)O + ClCl ⇌ COC(=O)C(CCl)C(=O)O + Cl | -27.2 |
| COC(=O)C(C)C(=O)O ⇌ CCC(=O)OC + O=C=O | -9.2 |
| Cc1coc(C2CC2)n1 + ClCl ⇌ Cc1coc(C2CC2Cl)n1 + Cl | -27.7 |
| Cc1coc(C2CC2)n1 + [H][H] ⇌ Cc1coc(C(C)C)n1 | -36.5 |
| Cc1coc(C2CC2)n1 + O[N+](=O)[O-] ⇌ Cc1nc(C2CC2)oc1[N+](=O)[O-] + O | -25.2 |
| Cc1coc(C2CC2)n1 + [H][H] ⇌ CCCc1nc(C)co1 | -35.5 |
| O=CC1CCNC1 + ClCl ⇌ O=CC1CCNC1Cl + Cl | -35.7 |
| O=CC1CCNC1 + [H][H] ⇌ OCC1CCNC1 | -19.2 |
| O=CC1CCNC1 + CN ⇌ CN=CC1CCNC1 + O | -4.9 |
| O=CC1CCNC1 + C#N ⇌ N#CC(O)C1CCNC1 | -17.3 |